Computed bonds broken and formed (gas phase, 298.15 K, bond dissociation enthalpies in kcal/mol, from a machine-learned potential, ±0.6 kcal/mol):

CS(=O)NC(=O)NC(C)(C)C + hydrogen peroxide, OO -> CC(C)(C)NC(=O)O + CS(=O)NO; broken C-N in CS(=O)NC(=O)NC(C)(C)C 81.4, O-O in hydrogen peroxide, OO 50.1; formed C-O in CC(C)(C)NC(=O)O 108.4, N-O in CS(=O)NO 54.1; ΔH 131.5 - 162.5 = -31.0 kcal/mol

C[Si](C)(C)NC(=O)Nc1ccc([N+](=O)[O-])cc1 + chloromethane, CCl -> methane, C + C[Si](C)(C)NC(=O)Nc1ccc([N+](=O)[O-])c(Cl)c1; broken H-C in C[Si](C)(C)NC(=O)Nc1ccc([N+](=O)[O-])cc1 115.3, C-Cl in chloromethane, CCl 83.6; formed H-C in methane, C 104.7, C-Cl in C[Si](C)(C)NC(=O)Nc1ccc([N+](=O)[O-])c(Cl)c1 92.0; ΔH 198.9 - 196.7 = 2.2 kcal/mol